## Deprotonation enthalpy by substituent, calculated (gas phase, 298.15 K, ±2 kJ/mol)

substituent: molecule, product, deprotonation enthalpy (kJ/mol)
carboxy: C#Cc1cc2cccc(C(=O)O)c2[nH]1, C#Cc1cc2cccc(C(=O)O)c2[n-]1, 1378.8
mercapto: C#Cc1cc2cccc(S)c2[nH]1, C#Cc1cc2cccc(S)c2[n-]1, 1411.9
vinyl: C#Cc1cc2cccc(C=C)c2[nH]1, C#Cc1cc2cccc(C=C)c2[n-]1, 1423.7
H: C#Cc1cc2ccccc2[nH]1, C#Cc1cc2ccccc2[n-]1, 1438.4
methoxy: C#Cc1cc2cccc(OC)c2[nH]1, C#Cc1cc2cccc(OC)c2[n-]1, 1439.8